# Reaction enthalpies from bond strengths, computed (gas phase, 298.15 K, bond dissociation enthalpies in kJ/mol, ±1.9 kJ/mol)

NCC(=O)CC=O + Cl (hydrogen chloride) -> O=CCl + CC(=O)CN
Broken: C-C in NCC(=O)CC=O 319.0, Cl-H in Cl (hydrogen chloride) 431.1
Formed: C-Cl in O=CCl 347.1, C-H in CC(=O)CN 403.6
ΔH = 750.1 - 750.7 = -0.6 kJ/mol